Effects of one substituent (calculated, isolated molecules, 298.15 K, ±0.5 kcal/mol)

**Bond dissociation enthalpy**

substituent: molecule | product | bond dissociation enthalpy (kcal/mol)
methyl: CC(N)C(=O)OCCl | C[CH]C(=O)OCCl + [NH2] | 81.3
hydroxy: NC(O)C(=O)OCCl | [NH2] + O=C([CH]O)OCCl | 74.8
methylsulfonyl: CS(=O)(=O)C(N)C(=O)OCCl | CS(=O)(=O)[CH]C(=O)OCCl + [NH2] | 86.7
H: NCC(=O)OCCl | [NH2] + [CH2]C(=O)OCCl | 80.7
phenyl: NC(C(=O)OCCl)c1ccccc1 | [NH2] + O=C([CH]c1ccccc1)OCCl | 69.5
benzyl: NC(Cc1ccccc1)C(=O)OCCl | [NH2] + O=C([CH]Cc1ccccc1)OCCl | 80.5
tert-butyl: CC(C)(C)C(N)C(=O)OCCl | CC(C)(C)[CH]C(=O)OCCl + [NH2] | 81.8
vinyl: C=CC(N)C(=O)OCCl | C=C[CH]C(=O)OCCl + [NH2] | 68.9
carbamoyl: NC(=O)C(N)C(=O)OCCl | NC(=O)[CH]C(=O)OCCl + [NH2] | 79.3
fluoro: NC(F)C(=O)OCCl | [NH2] + O=C([CH]F)OCCl | 88.1
methylthio: CSC(N)C(=O)OCCl | CS[CH]C(=O)OCCl + [NH2] | 73.3
nitro: NC(C(=O)OCCl)[N+](=O)[O-] | [NH2] + O=C([CH][N+](=O)[O-])OCCl | 90.0

carboxy: O=C(NC(C(=O)O)C(F)(F)F)c1ccccc1 | O=[C]c1ccccc1 + [NH]C(C(=O)O)C(F)(F)F | 98.4
methoxycarbonyl: COC(=O)C(NC(=O)c1ccccc1)C(F)(F)F | COC(=O)C([NH])C(F)(F)F + O=[C]c1ccccc1 | 98.7
methylsulfonyl: CS(=O)(=O)C(NC(=O)c1ccccc1)C(F)(F)F | CS(=O)(=O)C([NH])C(F)(F)F + O=[C]c1ccccc1 | 96.4
ethynyl: C#CC(NC(=O)c1ccccc1)C(F)(F)F | C#CC([NH])C(F)(F)F + O=[C]c1ccccc1 | 97.3
acetamido: CC(=O)NC(NC(=O)c1ccccc1)C(F)(F)F | CC(=O)NC([NH])C(F)(F)F + O=[C]c1ccccc1 | 96.8
carbamoyl: NC(=O)C(NC(=O)c1ccccc1)C(F)(F)F | [NH]C(C(N)=O)C(F)(F)F + O=[C]c1ccccc1 | 98.2
trifluoromethyl: O=C(NC(C(F)(F)F)C(F)(F)F)c1ccccc1 | O=[C]c1ccccc1 + [NH]C(C(F)(F)F)C(F)(F)F | 98.3
chloro: O=C(NC(Cl)C(F)(F)F)c1ccccc1 | O=[C]c1ccccc1 + [NH]C(Cl)C(F)(F)F | 97.2
acetyl: CC(=O)C(NC(=O)c1ccccc1)C(F)(F)F | CC(=O)C([NH])C(F)(F)F + O=[C]c1ccccc1 | 98.2
methyl: CC(NC(=O)c1ccccc1)C(F)(F)F | CC([NH])C(F)(F)F + O=[C]c1ccccc1 | 97.0
ethyl: CCC(NC(=O)c1ccccc1)C(F)(F)F | CCC([NH])C(F)(F)F + O=[C]c1ccccc1 | 97.4
hydroxymethyl: O=C(NC(CO)C(F)(F)F)c1ccccc1 | O=[C]c1ccccc1 + [NH]C(CO)C(F)(F)F | 97.1

**Deprotonation enthalpy**

substituent: molecule | product | deprotonation enthalpy (kcal/mol)
H: CC(=O)C(=O)CCC(=O)O | [CH2-]C(=O)C(=O)CCC(=O)O | 344.7
acetamido: CC(=O)NCC(=O)C(=O)CCC(=O)O | CC(=O)N[CH-]C(=O)C(=O)CCC(=O)O | 337.2
methyl: CCC(=O)C(=O)CCC(=O)O | C[CH-]C(=O)C(=O)CCC(=O)O | 351.0
propargyl: C#CCCC(=O)C(=O)CCC(=O)O | C#CC[CH-]C(=O)C(=O)CCC(=O)O | 345.7
methylsulfonyl: CS(=O)(=O)CC(=O)C(=O)CCC(=O)O | CS(=O)(=O)[CH-]C(=O)C(=O)CCC(=O)O | 318.5
hydroxymethyl: O=C(O)CCC(=O)C(=O)CCO | O=C(O)CCC(=O)C(=O)[CH-]CO | 341.0